A relaxed molecule: computed positions (Å); atoms in the order of the SMILES, hydrogens last

C#Cc1ccc(B(O)O)o1

atom	x (Å)	y (Å)	z (Å)
C1	2.746	2.912	-0.135
C2	1.929	2.063	0.127
C3	0.975	1.072	0.457
C4	0.490	0.645	1.660
C5	-0.449	-0.375	1.357
C6	-0.478	-0.507	-0.003
B7	-1.290	-1.442	-0.930
O8	-1.103	-1.349	-2.275
O9	-2.148	-2.305	-0.308
O10	0.400	0.385	-0.561
H11	3.462	3.658	-0.370
H12	0.780	1.024	2.623
H13	-1.039	-0.951	2.049
H14	-1.631	-1.947	-2.803
H15	-2.642	-2.881	-0.892

Bonds of each atom but hydrogen, with their lengths:
C1: C2 1.207, H11 1.060
C2: C1 1.207, C3 1.415
C3: C2 1.415, C4 1.366, O10 1.356
C4: C3 1.366, C5 1.419, H12 1.075
C5: C4 1.419, C6 1.367, H13 1.076
C6: C5 1.367, B7 1.547, O10 1.370
B7: C6 1.547, O8 1.361, O9 1.367
O8: B7 1.361, H14 0.957
O9: B7 1.367, H15 0.958
O10: C3 1.356, C6 1.370

Triple bond: C1#C2
Aromatic bonds: C3:C4, C3:O10, C4:C5, C5:C6, C6:O10